# Computed isomers (isolated molecules, 298.15 K, machine-learned potential, ±0.4 kcal/mol)

## C6H6Cl2O

isomer: ΔH relative to the lowest isomer listed (kcal/mol)
C=C/C=C(\CCl)C(=O)Cl: 0.0
C=C/C=C(\Cl)C(=O)CCl: 8.5

## C7H9ClO3

CC(=O)[C@H]1C(=O)OC[C@@H]1CCl: 0.0
O=C1OC[C@H](CCl)[C@H]1[C@H]1CO1: 29.9